Computed isomers (gas phase, 298.15 K, ±0.011 eV)

C11H17N7OS:

{"isomer": "Cn1nccc1/N=N/[C@]1(N)CCS[C@@H](NO)[C@@H](C#N)C1", "relative_enthalpy_ev": 0.132}
{"isomer": "Cn1nccc1/N=N/[C@]1(N)CCS[C@@H](NO)[C@H](C#N)C1", "relative_enthalpy_ev": 0.015}
{"isomer": "Cn1nccc1/N=N/[C@]1(N)CCS[C@H](NO)[C@@H](C#N)C1", "relative_enthalpy_ev": 0.000}

C12H13NO4S:

{"isomer": "C[S@](=O)[C@H]1CC[C@H](c2ccc([N+](=O)[O-])cc2)C1=O", "relative_enthalpy_ev": 0.104}
{"isomer": "C[S@](=O)[C@@H]1CC[C@@H](c2ccc([N+](=O)[O-])cc2)C1=O", "relative_enthalpy_ev": 0.070}
{"isomer": "C[S@](=O)[C@H]1CC[C@@H](c2ccc([N+](=O)[O-])cc2)C1=O", "relative_enthalpy_ev": 0.065}
{"isomer": "C[S@](=O)[C@@H]1CC[C@H](c2ccc([N+](=O)[O-])cc2)C1=O", "relative_enthalpy_ev": 0.000}

C6H10O:

{"isomer": "CC/C=C\\CC=O", "relative_enthalpy_ev": 0.051}
{"isomer": "CC/C=C/CC=O", "relative_enthalpy_ev": 0.000}

C11H19N:

{"isomer": "C1C[C@H]2CC[C@@H]3CCNC[C@@]23C1", "relative_enthalpy_ev": 1.415}
{"isomer": "C1C[C@H]2CC[C@H]3CCNC[C@@]23C1", "relative_enthalpy_ev": 0.433}
{"isomer": "C1C[C@H]2CC[C@H]3CCNC[C@]23C1", "relative_enthalpy_ev": 0.078}
{"isomer": "C1C[C@H]2CC[C@@H]3CCNC[C@]23C1", "relative_enthalpy_ev": 0.000}